Calculated positions (Å) and forces (eV/Å, ±0.009), a distorted molecule. Atoms in the order of the SMILES, hydrogens last

CC(=O)NCC(=O)OC(=O)CC(F)F

Energy above the relaxed shape: 1.992 eV

Positions:
C1 -3.938 1.080 -2.600
C2 -3.255 0.862 -1.157
O3 -3.894 1.241 -0.148
N4 -1.998 0.448 -1.279
C5 -1.309 0.282 -0.105
C6 0.011 -0.220 -0.349
O7 0.536 -0.374 -1.512
O8 0.769 -0.466 0.735
C9 2.185 -0.300 0.792
O10 2.619 0.388 0.004
C11 2.805 -1.271 1.807
C12 4.135 -0.799 2.167
F13 4.634 -1.750 2.987
F14 4.041 0.332 2.958
H15 -3.360 0.682 -3.325
H16 -5.091 0.605 -2.565
H17 -4.131 2.140 -2.724
H18 -1.533 0.263 -2.188
H19 -1.224 1.271 0.439
H20 -1.704 -0.425 0.653
H21 2.787 -2.229 1.354
H22 2.113 -1.312 2.690
H23 4.844 -0.505 1.398

Forces:
C1 -4.247 -0.341 4.375
C2 -4.138 2.490 -2.040
O3 2.279 -1.469 -1.382
N4 -0.589 -0.623 -1.240
C5 0.753 0.750 3.278
C6 5.694 -0.545 -5.252
O7 -2.662 0.417 4.033
O8 -1.203 -0.792 2.097
C9 -3.403 -3.583 1.537
O10 3.755 3.478 -2.793
C11 -2.820 1.989 -0.296
C12 1.059 0.830 1.937
F13 0.784 -0.296 -0.085
F14 -0.298 -0.265 -0.424
H15 1.521 -1.247 -2.575
H16 3.316 0.966 -0.143
H17 0.301 0.116 -0.051
H18 -0.607 0.141 1.219
H19 0.061 -1.000 -0.279
H20 -0.621 0.370 -0.489
H21 0.250 -0.914 -0.488
H22 0.926 0.073 -0.631
H23 -0.111 -0.544 -0.305

Bond to hydrogen, length, relaxed length, force on H away from its neighbour:
C1–H15 1.009 1.087 3.213
C1–H16 1.248 1.086 -3.437
C1–H17 1.085 1.088 0.066
N4–H18 1.038 1.006 -1.365
C5–H19 1.132 1.092 -1.003
C5–H20 1.109 1.090 -0.349
C11–H21 1.060 1.090 1.030
C11–H22 1.123 1.088 -1.070
C12–H23 1.086 1.087 -0.004